One bond to hydrogen stretched or pressed, computed positions (Å) and forces (meV/Å, ±9). Atoms in the order of the SMILES, hydrogens last

| molecule | bond | relaxed length (Å) | length (Å) | force on H, away from its neighbour (meV/Å) | energy above the relaxed shape (meV) |
| --- | --- | --- | --- | --- | --- |
| C[S@](=O)[C@@H]1O[C@H]1CC#N | C1–H11 | 1.088 | 1.415 | -4522 | 1000 |
| CC(=N)OC[S@](C)=O | N3–H12 | 1.013 | 0.932 | 4615 | 172 |
| CC(C)(C)CC(=N)OCc1ccncc1 | C11–H30 | 1.079 | 1.188 | -2822 | 168 |

C[S@](=O)[C@@H]1O[C@H]1CC#N:

C1: at (0.733, 0.678, -2.725); force (3545, 441, 1260)
S2: at (-0.318, 1.378, -1.450); force (455, 35, -31)
O3: at (0.226, 2.711, -1.108); force (-122, -34, 20)
C4: at (0.274, 0.273, -0.158); force (-62, -15, 0)
O5: at (-0.155, -1.075, -0.267); force (3, 10, -2)
C6: at (-0.684, -0.273, 0.796); force (-10, -14, -15)
C7: at (-0.240, -0.649, 2.183); force (0, 29, 29)
C8: at (-1.016, -1.772, 2.713); force (-10, -26, 8)
N9: at (-1.643, -2.651, 3.124); force (11, 19, -13)
H10: at (0.474, -0.371, -2.857); force (221, -46, 66)
H11: at (2.083, 0.834, -2.330); force (-4305, -480, -1298)
H12: at (0.539, 1.237, -3.636); force (272, 74, 5)
H13: at (1.311, 0.449, 0.115); force (12, 24, -28)
H14: at (-1.730, -0.020, 0.673); force (-19, 3, 8)
H15: at (0.814, -0.919, 2.170); force (9, -10, 2)
H16: at (-0.364, 0.205, 2.850); force (0, -12, -10)

CC(=N)OC[S@](C)=O:

C1: at (0.426, -1.476, -2.545); force (33, -12, -12)
C2: at (0.605, -0.753, -1.251); force (-102, 35, 229)
N3: at (1.504, 0.072, -0.909); force (-3008, -703, 3217)
O4: at (-0.385, -1.088, -0.386); force (1, -25, -51)
C5: at (-0.345, -0.438, 0.864); force (6, -4, 0)
S6: at (-1.082, 1.227, 0.732); force (-12, -2, 18)
C7: at (-0.375, 1.792, 2.286); force (-3, 4, -22)
O8: at (-2.536, 1.056, 0.957); force (8, 1, -7)
H9: at (1.234, -1.240, -3.230); force (1, -1, -12)
H10: at (0.398, -2.550, -2.369); force (4, 24, 6)
H11: at (-0.524, -1.191, -2.992); force (-1, 6, 1)
H12: at (2.110, 0.192, -1.607); force (3070, 675, -3382)
H13: at (-1.002, -0.992, 1.531); force (-4, 4, 0)
H14: at (0.673, -0.362, 1.236); force (2, -1, 2)
H15: at (-0.630, 1.090, 3.078); force (-3, -7, 7)
H16: at (-0.825, 2.760, 2.491); force (-1, 7, 6)
H17: at (0.703, 1.893, 2.174); force (10, -2, 1)

CC(C)(C)CC(=N)OCc1ccncc1:

C1: at (0.147, -0.538, -3.402); force (8, -22, 10)
C2: at (-0.724, 0.266, -2.442); force (19, 16, 10)
C3: at (-1.793, 1.011, -3.237); force (-15, 17, -2)
C4: at (0.138, 1.281, -1.692); force (-16, -35, -22)
C5: at (-1.454, -0.674, -1.461); force (3, -6, -11)
C6: at (-0.555, -1.422, -0.526); force (8, -56, -11)
N7: at (-0.086, -2.567, -0.812); force (-22, 40, 3)
O8: at (-0.337, -0.701, 0.611); force (6, -21, -1)
C9: at (0.549, -1.260, 1.566); force (-19, 34, 3)
C10: at (0.763, -0.261, 2.665); force (-29, 15, -112)
C11: at (0.769, 1.107, 2.417); force (-453, 942, -2367)
C12: at (1.025, 1.974, 3.473); force (-27, 82, -113)
N13: at (1.269, 1.578, 4.724); force (-1, -14, -1)
C14: at (1.257, 0.263, 4.949); force (0, -43, -3)
C15: at (1.009, -0.687, 3.965); force (5, 31, 23)
H16: at (0.899, -1.119, -2.868); force (-6, 10, -7)
H17: at (0.656, 0.131, -4.098); force (2, 12, -5)
H18: at (-0.458, -1.237, -3.982); force (-2, -2, 4)
H19: at (-1.331, 1.669, -3.974); force (-5, -6, 4)
H20: at (-2.442, 0.312, -3.766); force (2, 5, -1)
H21: at (-2.415, 1.622, -2.580); force (4, -8, -7)
H22: at (-0.455, 1.835, -0.964); force (-8, 13, 7)
H23: at (0.569, 1.994, -2.396); force (8, 10, -7)
H24: at (0.958, 0.795, -1.164); force (14, -5, 9)
H25: at (-2.016, -1.410, -2.035); force (4, 8, 7)
H26: at (-2.154, -0.087, -0.864); force (-11, 7, 2)
H27: at (0.511, -2.945, -0.083); force (9, -7, 8)
H28: at (0.134, -2.186, 1.970); force (1, -13, 3)
H29: at (1.507, -1.491, 1.089); force (9, -6, -9)
H30: at (0.552, 1.528, 1.328); force (513, -1007, 2586)
H31: at (1.034, 3.043, 3.304); force (1, -3, 9)
H32: at (1.451, -0.048, 5.967); force (-2, 2, 2)
H33: at (1.003, -1.739, 4.217); force (1, 10, -8)